**Computed conformers (isolated molecules, atoms numbered as in the SMILES, hydrogens last, from a machine-learned potential, ±0.1 kcal/mol)**

C=C(CSc1nc(N)oc1F)NC#N

conformer	shape	ΔE (kcal/mol)
1	C1-C2-C3-S4 -114°; C2-C3-S4-C5 -96°; C3-S4-C5-N6 59°; N6-C7-N8-H19 156°; C1-C2-N12-C13 5°; hydrogen bond N12-H···N6 1.92 Å	0.00
2	C1-C2-C3-S4 -103°; C2-C3-S4-C5 -89°; C3-S4-C5-N6 -66°; N6-C7-N8-H19 146°; C1-C2-N12-C13 -151°	4.10
3	C1-C2-C3-S4 -104°; C2-C3-S4-C5 66°; C3-S4-C5-N6 64°; N6-C7-N8-H19 20°; C1-C2-N12-C13 -170°	4.51
4	C1-C2-C3-S4 111°; C2-C3-S4-C5 -58°; C3-S4-C5-N6 88°; N6-C7-N8-H19 -151°; C1-C2-N12-C13 163°	6.42

C=C(Cc1ccc(C(F)F)cc1[C@H](O)S(N)(=O)=O)C(F)(F)F

conformer	shape	ΔE (kcal/mol)
1	C1-C2-C3-C4 10°; C2-C3-C4-C5 -104°; C6-C7-C8-F9 -146°; C11-C12-C13-O14 35°; C12-C13-O14-H32 -178°	0.00
2	C1-C2-C3-C4 -12°; C2-C3-C4-C5 105°; C6-C7-C8-F9 10°; C11-C12-C13-O14 67°; C12-C13-O14-H32 -55°	0.04
3	C1-C2-C3-C4 112°; C2-C3-C4-C5 -66°; C6-C7-C8-F9 -146°; C11-C12-C13-O14 27°; C12-C13-O14-H32 -175°	0.21
4	C1-C2-C3-C4 -125°; C2-C3-C4-C5 -99°; C6-C7-C8-F9 -144°; C11-C12-C13-O14 -164°; C12-C13-O14-H32 -171°; hydrogen bond O14-H···O17 2.18 Å	1.23
5	C1-C2-C3-C4 -99°; C2-C3-C4-C5 17°; C6-C7-C8-F9 29°; C11-C12-C13-O14 29°; C12-C13-O14-H32 -172°; hydrogen bond O14-H···O17 2.29 Å	1.58

C=C(Cc1ccccc1)c1ccccc1

conformer	shape	ΔE (kcal/mol)
1	C1-C2-C3-C4 -122°; C2-C3-C4-C5 49°; C1-C2-C10-C11 33°	0.00
2	C1-C2-C3-C4 -118°; C2-C3-C4-C5 -128°; C1-C2-C10-C11 -143°	0.07
3	C1-C2-C3-C4 116°; C2-C3-C4-C5 111°; C1-C2-C10-C11 138°	0.17
4	C1-C2-C3-C4 -100°; C2-C3-C4-C5 37°; C1-C2-C10-C11 152°	0.25
5	C1-C2-C3-C4 8°; C2-C3-C4-C5 84°; C1-C2-C10-C11 -32°	0.34

C=C(Cc1nnn[nH]1)C(C)(C)C

conformer	shape	ΔE (kcal/mol)
1	C1-C2-C3-C4 92°; C2-C3-C4-N5 144°; C1-C2-C9-C10 -8°	0.00
2	C1-C2-C3-C4 -22°; C2-C3-C4-N5 115°; C1-C2-C9-C10 113°	1.38

C=C(Cl)[C@]12C[C@H]1CCCN2

conformer	shape	ΔE (kcal/mol)
1	C1-C2-C4-C5 -28°	0.00
2	C1-C2-C4-C5 99°	0.50
3	C1-C2-C4-C5 96°	1.39
4	C1-C2-C4-C5 95°	1.54
5	C1-C2-C4-C5 -29°	1.75

C=C(Cl)[C@]12C[C@@H]1CCCN2

conformer	shape	ΔE (kcal/mol)
1	C1-C2-C4-C5 43°; C2 on C4 axial; C5 on C4 equatorial; C5 on C6 equatorial	0.00
2	C1-C2-C4-C5 30°	0.86
3	C1-C2-C4-C5 -151°	3.08
4	C1-C2-C4-C5 -143°; C2 on C4 axial; C5 on C4 equatorial; C5 on C6 equatorial	3.10
5	C1-C2-C4-C5 43°; C2 on C4 axial; C5 on C4 equatorial; C5 on C6 equatorial	5.93